# Tautomeric equilibria (computed, gas phase, 298.15 K, ±0.5 kcal/mol)

tautomer A: tautomer B | ΔH (A to B) (kcal/mol) | ΔG (A to B) (kcal/mol)
C=C(O)C(N)(O)CCC#N: CC(=O)C(N)(O)CCC#N | -12.0 | -13.4
C#CN(O)c1nc[nH]c1C(=C)O: C#CN(O)c1[nH]cnc1C(C)=O | -15.7 | -15.7
C#CN(O)C1=NC=NC1C(C)=O: C#CN(O)c1[nH]cnc1C(C)=O | -14.5 | -14.4
C#CN(O)C1=NC=NC1=C(C)O: C#CN(O)c1[nH]cnc1C(C)=O | -12.6 | -12.8
C#CN(O)c1nc[nH]c1C(C)=O: C#CN(O)c1[nH]cnc1C(C)=O | -1.1 | -0.8